## Computed vibrations (isolated molecules, harmonic)

### CO/C=C/C=C\C=C\C(F)(F)F, C8H9F3O

Harmonic vibrations (cm^-1): 27, 52, 62, 101, 148, 165, 175, 258, 268, 296, 308, 363, 398, 428, 498, 547, 590, 615, 673, 696, 779, 842, 862, 882, 947, 982, 985, 1011, 1055, 1143, 1169, 1183, 1187, 1217, 1255, 1268, 1295, 1305, 1330, 1347, 1366, 1458, 1479, 1505, 1515, 1634, 1689, 1706, 3027, 3098, 3153, 3169, 3177, 3191, 3194, 3197, 3216
Zero-point energy: 99.3 kcal/mol
Entropy at 298.15 K (vibrations below 60 cm^-1 counted as 60): 465.4 J/(mol K)
Rotational constants (GHz): 1.922, 0.296, 0.269

### CO/C=C/C=C\C=C\C(N)=O, C8H11NO2

Harmonic vibrations (cm^-1): 41, 53, 66, 124, 146, 158, 186, 192, 265, 268, 309, 323, 374, 458, 479, 563, 614, 638, 673, 724, 795, 846, 870, 931, 947, 981, 988, 1017, 1053, 1093, 1175, 1183, 1206, 1237, 1257, 1273, 1300, 1338, 1363, 1379, 1459, 1479, 1504, 1515, 1622, 1629, 1673, 1688, 1752, 3028, 3098, 3149, 3159, 3168, 3170, 3180, 3192, 3217, 3611, 3751
Zero-point energy: 112.8 kcal/mol
Entropy at 298.15 K (vibrations below 60 cm^-1 counted as 60): 462.1 J/(mol K)
Rotational constants (GHz): 2.368, 0.367, 0.318